Tautomers (computed, isolated molecules, 298.15 K, ±1.9 kJ/mol)

{"tautomer_a": "OC1=CC(F)CN1F", "tautomer_b": "O=C1CC(F)CN1F", "delta_h_a_to_b_kj_per_mol": -56.5, "delta_g_a_to_b_kj_per_mol": -55.3, "b_at_equilibrium": ">99"}
{"tautomer_a": "CC1C=C(O)N(Br)C1", "tautomer_b": "CC1CC(=O)N(Br)C1", "delta_h_a_to_b_kj_per_mol": -91.8, "delta_g_a_to_b_kj_per_mol": -91.7, "b_at_equilibrium": ">99"}
{"tautomer_a": "NC(C=O)C(O)OCCc1ccccc1", "tautomer_b": "NC(CO)C(=O)OCCc1ccccc1", "delta_h_a_to_b_kj_per_mol": -62.3, "delta_g_a_to_b_kj_per_mol": -65.4, "b_at_equilibrium": ">99"}
{"tautomer_a": "NC(=CO)C(O)OCCc1ccccc1", "tautomer_b": "NC(CO)C(=O)OCCc1ccccc1", "delta_h_a_to_b_kj_per_mol": -90.8, "delta_g_a_to_b_kj_per_mol": -87.9, "b_at_equilibrium": ">99"}
{"tautomer_a": "N=C(CO)C(O)OCCc1ccccc1", "tautomer_b": "NC(CO)C(=O)OCCc1ccccc1", "delta_h_a_to_b_kj_per_mol": -88.0, "delta_g_a_to_b_kj_per_mol": -87.4, "b_at_equilibrium": ">99"}
{"tautomer_a": "NC(CO)=C(O)OCCc1ccccc1", "tautomer_b": "NC(CO)C(=O)OCCc1ccccc1", "delta_h_a_to_b_kj_per_mol": -97.6, "delta_g_a_to_b_kj_per_mol": -102.4, "b_at_equilibrium": ">99"}
{"tautomer_a": "C=CC=CCOC(=C)O", "tautomer_b": "C=CC=CCOC(C)=O", "delta_h_a_to_b_kj_per_mol": -108.3, "delta_g_a_to_b_kj_per_mol": -110.3, "b_at_equilibrium": ">99"}
{"tautomer_a": "CC=C1C=CC(=NO)C=C1NO", "tautomer_b": "C=Cc1ccc(NO)cc1NO", "delta_h_a_to_b_kj_per_mol": -7.3, "delta_g_a_to_b_kj_per_mol": -5.4, "b_at_equilibrium": 90}
{"tautomer_a": "CCc1ccc(N=O)cc1NO", "tautomer_b": "C=Cc1ccc(NO)cc1NO", "delta_h_a_to_b_kj_per_mol": 0.4, "delta_g_a_to_b_kj_per_mol": 0.5, "b_at_equilibrium": 45}
{"tautomer_a": "CC=C1C=CC(N=O)C=C1NO", "tautomer_b": "C=Cc1ccc(NO)cc1NO", "delta_h_a_to_b_kj_per_mol": -119.5, "delta_g_a_to_b_kj_per_mol": -115.1, "b_at_equilibrium": ">99"}
{"tautomer_a": "CC=C1C=CC(NO)=CC1=NO", "tautomer_b": "C=Cc1ccc(NO)cc1NO", "delta_h_a_to_b_kj_per_mol": -21.6, "delta_g_a_to_b_kj_per_mol": -21.8, "b_at_equilibrium": ">99"}
{"tautomer_a": "C=C(O)CN=C(O)OCS", "tautomer_b": "CC(=O)CNC(=O)OCS", "delta_h_a_to_b_kj_per_mol": -133.0, "delta_g_a_to_b_kj_per_mol": -137.7, "b_at_equilibrium": ">99"}
{"tautomer_a": "CC(O)=CN=C(O)OCS", "tautomer_b": "CC(=O)CNC(=O)OCS", "delta_h_a_to_b_kj_per_mol": -106.3, "delta_g_a_to_b_kj_per_mol": -108.7, "b_at_equilibrium": ">99"}
{"tautomer_a": "CC(O)=CNC(=O)OCS", "tautomer_b": "CC(=O)CNC(=O)OCS", "delta_h_a_to_b_kj_per_mol": -31.9, "delta_g_a_to_b_kj_per_mol": -38.1, "b_at_equilibrium": ">99"}
{"tautomer_a": "CC(=O)CN=C(O)OCS", "tautomer_b": "CC(=O)CNC(=O)OCS", "delta_h_a_to_b_kj_per_mol": -82.1, "delta_g_a_to_b_kj_per_mol": -88.1, "b_at_equilibrium": ">99"}
{"tautomer_a": "CC(C)C=C(O)C(=O)O", "tautomer_b": "CC(C)CC(=O)C(=O)O", "delta_h_a_to_b_kj_per_mol": -14.0, "delta_g_a_to_b_kj_per_mol": -14.3, "b_at_equilibrium": ">99"}
{"tautomer_a": "N=C1CCC(=N)S1", "tautomer_b": "Nc1ccc(N)s1", "delta_h_a_to_b_kj_per_mol": 9.3, "delta_g_a_to_b_kj_per_mol": 6.7, "b_at_equilibrium": 6}
{"tautomer_a": "N=C1CC=C(N)S1", "tautomer_b": "Nc1ccc(N)s1", "delta_h_a_to_b_kj_per_mol": -17.4, "delta_g_a_to_b_kj_per_mol": -16.3, "b_at_equilibrium": ">99"}